Geometry, calculated (isolated molecules, Å, at the energy minimum)

23
C8H7F3N2O3
C -0.974 -1.327 0.687
F -2.142 0.433 3.455
C 1.097 0.578 -1.106
H 2.689 2.006 -1.399
H -2.084 -0.624 -0.989
H 3.733 -1.114 -1.597
C 1.989 -0.610 -1.186
F -0.137 -0.296 3.154
O 1.664 -1.741 -0.922
F -1.767 -1.684 3.285
N -0.399 2.891 -0.963
C -1.040 -0.807 -0.735
H -1.499 -2.277 0.775
H 0.056 -1.450 1.011
O -1.636 -0.349 1.511
C -0.956 1.693 -0.843
H -0.653 -1.581 -1.391
O 3.230 -0.290 -1.587
N 0.918 2.982 -1.162
H -2.026 1.702 -0.684
C -1.422 -0.476 2.825
C -0.272 0.473 -0.904
C 1.632 1.867 -1.233

Structure: O=C(O)c1cnncc1CCOC(F)(F)F

12
C4H3N3O2
O -0.362 -1.330 2.190
N -0.445 1.474 -1.807
C 0.588 -1.168 1.270
C 1.093 0.058 -0.883
C -1.252 1.176 -0.796
C 0.214 -0.222 0.161
N 0.758 0.901 -1.853
H 2.070 -0.397 -0.934
H -1.116 -0.775 1.932
N -0.981 0.341 0.214
H -2.217 1.661 -0.800
O 1.651 -1.719 1.307

Structure: O=C(O)c1cnncn1

13
C4H2N2O4S
C 1.030 -0.890 1.052
O -0.728 0.533 -2.948
S -1.758 1.561 -0.570
O 0.804 -0.787 -2.180
O 1.189 -0.998 2.238
H 1.490 -1.353 -0.732
C -0.034 0.048 0.546
C -0.793 0.766 1.512
H -0.632 0.658 2.573
C -0.498 0.421 -0.700
N -0.108 0.023 -2.033
O 1.759 -1.568 0.179
N -1.720 1.586 1.062

Structure: O=C(O)c1cnsc1[N+](=O)[O-]

38
C12H18N4O4
H 0.141 4.725 -1.624
H 0.309 2.183 1.934
C -0.844 0.656 -1.774
O -0.334 4.112 -1.061
C -0.057 -0.898 -3.022
O -1.389 -3.485 -3.344
O -2.930 -2.792 -1.866
H -1.398 3.067 0.418
H 0.772 0.793 2.903
C 0.779 -1.754 1.763
N -0.258 2.913 -1.799
C -0.857 1.979 -1.143
N -1.709 -0.294 -1.644
C -1.830 -2.632 -2.615
H -2.342 0.323 0.638
N -1.526 2.145 0.037
H -1.173 -1.488 0.888
H 3.549 -0.144 0.429
H 1.787 1.462 0.106
C 0.655 1.149 1.871
C -1.212 -1.312 -2.444
O 0.193 0.362 -2.600
C 1.830 -1.411 0.706
H 0.541 -2.819 1.728
H 2.653 1.876 1.578
H -3.248 -3.684 -2.054
H 1.211 -1.576 2.751
N -0.354 0.372 1.157
C 2.696 -0.216 1.107
C -0.537 -0.992 1.625
H 1.346 -1.225 -0.257
C 1.987 1.135 1.129
H 2.485 -2.272 0.571
H -1.998 1.493 1.923
H 3.108 -0.421 2.099
H -1.071 -1.027 2.589
C -1.618 1.052 0.993
H 0.643 -1.353 -3.695

Structure: O=C(O)c1coc(/C(=N/O)NCN2CCCCCC2)n1

38
C12H18N4O4
H -1.320 -1.265 3.100
H -2.467 -2.662 1.400
H 1.648 -2.530 0.302
H -0.214 -3.118 1.612
H 2.096 -0.375 -1.157
H -0.739 -2.956 -0.729
O 2.707 3.515 2.572
C 0.149 -2.102 1.779
C 0.206 2.713 1.115
C 1.032 -1.670 0.614
H 3.612 2.489 -0.090
H -0.300 3.078 1.987
N 0.292 -1.112 -0.511
C 1.197 -0.803 -1.598
H 0.217 -0.263 -3.370
H -2.526 2.790 -2.838
C -0.152 1.172 -2.057
C -1.055 -1.196 2.044
N -1.205 1.496 -2.715
O -1.799 2.668 -2.224
H 1.722 -0.891 0.950
H -0.981 -1.780 -2.010
H 0.787 -2.152 2.662
C 0.338 1.838 -0.840
C -0.878 -1.885 -0.928
C -2.155 -1.359 -0.283
N 0.632 0.143 -2.546
C 2.718 3.053 1.465
H -0.792 -0.153 1.849
H -3.154 -1.063 1.582
H -2.200 -0.287 -0.486
C -2.275 -1.600 1.218
C 1.502 2.636 0.738
O -0.549 2.207 0.109
H 1.496 -1.686 -2.180
N 1.573 2.067 -0.525
H -3.013 -1.815 -0.783
O 3.851 2.860 0.772

Structure: O=C(O)c1coc(/C(=N\O)NCN2CCCCCC2)n1

43
C18H19ClN2O3
C 1.322 0.280 -1.573
H 4.415 0.219 -3.140
C 0.499 0.404 -2.858
C -0.801 -1.613 2.429
N -2.896 2.172 -0.226
C -1.264 -0.752 4.430
C 1.123 -0.404 -3.991
H -3.356 -1.137 0.207
H 0.527 -0.290 -4.898
C -2.822 -0.210 0.056
O -1.550 -0.372 6.716
C 3.390 -0.112 -2.968
H 0.443 1.460 -3.148
C -0.785 -2.020 4.579
H 1.096 -1.464 -3.724
H 3.442 -1.165 -2.675
H 2.587 1.053 -4.584
H -0.008 -3.006 1.012
H -0.609 -2.632 5.444
N -0.740 -1.436 -0.023
C 0.705 1.134 -0.466
H -1.085 3.102 -0.493
H 0.920 2.183 -0.675
C 2.770 0.693 -1.831
H 1.299 -0.765 -1.254
Cl 1.547 0.819 1.110
C -1.687 0.170 5.487
C -3.499 0.996 -0.041
C -1.432 -0.218 -0.044
H 3.003 -0.591 -5.040
H -4.578 1.018 0.040
H -1.851 0.300 7.340
C -1.568 2.143 -0.337
C -0.505 -2.043 1.074
C -0.776 0.998 -0.271
C -1.275 -0.485 3.030
O -2.110 1.280 5.300
H 2.787 1.757 -2.094
H -0.524 0.068 -2.682
O -0.497 -2.557 3.384
H -1.582 0.431 2.559
H 3.358 0.579 -0.920
C 2.566 0.013 -4.243

Structure: O=C(O)c1coc(/C=N\c2ccncc2[C@@H](Cl)C2CCCCC2)c1